Electron affinities of radicals (computed, gas phase, 298.15 K, ±0.02 eV):

radical                            anion                               electron affinity (eV)
[NH]c1ccc(-c2ccc([SiH3])[nH]2)cc1  [NH-]c1ccc(-c2ccc([SiH3])[nH]2)cc1  1.930
Nc1ccc(C2=CC=C([SiH3])[N]2)cc1     Nc1ccc(-c2ccc([SiH3])[n-]2)cc1      2.415
[NH]c1ccc(-c2ccccc2)[nH]1          [NH-]c1ccc(-c2ccccc2)[nH]1          1.392
NC1=CC=C(c2ccccc2)[N]1             Nc1ccc(-c2ccccc2)[n-]1              1.778
[NH]c1ccc(Br)[nH]1                 [NH-]c1ccc(Br)[nH]1                 1.292
NC1=CC=C(Br)[N]1                   Nc1ccc(Br)[n-]1                     1.879
[NH]c1ccc(C(F)(F)F)[nH]1           [NH-]c1ccc(C(F)(F)F)[nH]1           1.661
NC1=CC=C(C(F)(F)F)[N]1             Nc1ccc(C(F)(F)F)[n-]1               2.249